**Computed electron affinities of radicals (gas phase, 298.15 K, machine-learned potential, ±1.8 kJ/mol)**

radical: anion, electron affinity (kJ/mol)
C[N]C1CC(C)C1(C)F: C[N-]C1CC(C)C1(C)F, 99
[NH]c1cc(F)[nH]n1: [NH-]c1cc(F)[nH]n1, 151
NC1=N[N]C(F)=C1: Nc1cc(F)[n-]n1, 237
[C]#CCCC(=NC)OC: [C-]#CCCC(=NC)OC, 297
[C]#CC1CCSC1: [C-]#CC1CCSC1, 305